## Calculated conformers (isolated molecules, atoms numbered as in the SMILES, hydrogens last, ±0.004 eV)

### CO[C@]1(/C(C#N)=N/O)C[C@@H](F)CO[C@@]1(O)CCc1cnon1

{"conformer": "1", "shape": "C1-O2-C3-C4 67°; O2-C3-C4-C5 34°; C4-N7-O8-H26 -179°; O13-C14-O15-H32 -67°; O13-C14-C16-C17 -146°; O2 on C3 axial; C4 on C3 equatorial; F11 on C10 equatorial; O15 on C14 equatorial; C16 on C14 axial; hydrogen bond O15-H···O2 2.08 Å", "delta_e_ev": 0.000}
{"conformer": "2", "shape": "C1-O2-C3-C4 62°; O2-C3-C4-C5 46°; C4-N7-O8-H26 -180°; O13-C14-O15-H32 -98°; O13-C14-C16-C17 59°; hydrogen bond O15-H···O2 1.87 Å", "delta_e_ev": 0.010}
{"conformer": "3", "shape": "C1-O2-C3-C4 65°; O2-C3-C4-C5 31°; C4-N7-O8-H26 173°; O13-C14-O15-H32 -91°; O13-C14-C16-C17 -155°; hydrogen bond O15-H···O2 1.94 Å", "delta_e_ev": 0.031}
{"conformer": "4", "shape": "C1-O2-C3-C4 62°; O2-C3-C4-C5 -79°; C4-N7-O8-H26 -177°; O13-C14-O15-H32 -165°; O13-C14-C16-C17 -81°; O2 on C3 equatorial; C4 on C3 axial; F11 on C10 axial; O15 on C14 axial; C16 on C14 equatorial; hydrogen bond O15-H···O2 2.07 Å", "delta_e_ev": 0.067}
{"conformer": "5", "shape": "C1-O2-C3-C4 66°; O2-C3-C4-C5 38°; C4-N7-O8-H26 179°; O13-C14-O15-H32 -163°; O13-C14-C16-C17 36°; O2 on C3 equatorial; C4 on C3 axial; F11 on C10 axial; O15 on C14 axial; C16 on C14 equatorial; hydrogen bond O15-H···O2 2.02 Å", "delta_e_ev": 0.085}

### CO[C@]1(/C(C#N)=N\O)C[C@H](F)CO[C@]1(O)CCc1cnon1

{"conformer": "1", "shape": "C1-O2-C3-C4 64°; O2-C3-C4-C5 -150°; C4-N7-O8-H26 -180°; O13-C14-O15-H32 -71°; O13-C14-C16-C17 -58°; O2 on C3 axial; C4 on C3 equatorial; F11 on C10 axial; O15 on C14 axial; C16 on C14 equatorial", "delta_e_ev": 0.000}
{"conformer": "2", "shape": "C1-O2-C3-C4 65°; O2-C3-C4-C5 -152°; C4-N7-O8-H26 180°; O13-C14-O15-H32 -70°; O13-C14-C16-C17 57°; O2 on C3 axial; C4 on C3 equatorial; F11 on C10 axial; O15 on C14 axial; C16 on C14 equatorial", "delta_e_ev": 0.054}
{"conformer": "3", "shape": "C1-O2-C3-C4 65°; O2-C3-C4-C5 -152°; C4-N7-O8-H26 178°; O13-C14-O15-H32 -72°; O13-C14-C16-C17 53°; O2 on C3 axial; C4 on C3 equatorial; F11 on C10 axial; O15 on C14 axial; C16 on C14 equatorial", "delta_e_ev": 0.076}
{"conformer": "4", "shape": "C1-O2-C3-C4 72°; O2-C3-C4-C5 23°; C4-N7-O8-H26 -179°; O13-C14-O15-H32 -71°; O13-C14-C16-C17 56°; O2 on C3 axial; C4 on C3 equatorial; F11 on C10 axial; O15 on C14 axial; C16 on C14 equatorial", "delta_e_ev": 0.090}
{"conformer": "5", "shape": "C1-O2-C3-C4 71°; O2-C3-C4-C5 26°; C4-N7-O8-H26 -180°; O13-C14-O15-H32 -73°; O13-C14-C16-C17 -55°; O2 on C3 axial; C4 on C3 equatorial; F11 on C10 axial; O15 on C14 axial; C16 on C14 equatorial", "delta_e_ev": 0.122}

### CO[C@]1(/C(C#N)=N\O)C[C@H](F)CO[C@@]1(O)CCc1cnon1

{"conformer": "1", "shape": "C1-O2-C3-C4 138°; O2-C3-C4-C5 124°; C4-N7-O8-H26 -180°; O13-C14-O15-H32 75°; O13-C14-C16-C17 -22°; O2 on C3 equatorial; C4 on C3 axial; F11 on C10 equatorial; O15 on C14 axial; C16 on C14 equatorial; hydrogen bond O15-H···N22 1.95 Å", "delta_e_ev": 0.000}
{"conformer": "2", "shape": "C1-O2-C3-C4 61°; O2-C3-C4-C5 -145°; C4-N7-O8-H26 169°; O13-C14-O15-H32 -154°; O13-C14-C16-C17 -162°; O2 on C3 equatorial; C4 on C3 axial; F11 on C10 equatorial; O15 on C14 axial; C16 on C14 equatorial; hydrogen bond O15-H···O2 2.03 Å", "delta_e_ev": 0.088}
{"conformer": "3", "shape": "C1-O2-C3-C4 64°; O2-C3-C4-C5 -151°; C4-N7-O8-H26 179°; O13-C14-O15-H32 -160°; O13-C14-C16-C17 -64°; O2 on C3 equatorial; C4 on C3 axial; F11 on C10 equatorial; O15 on C14 axial; C16 on C14 equatorial; hydrogen bond O15-H···O2 2.03 Å", "delta_e_ev": 0.095}
{"conformer": "4", "shape": "C1-O2-C3-C4 55°; O2-C3-C4-C5 -135°; C4-N7-O8-H26 177°; O13-C14-O15-H32 -110°; O13-C14-C16-C17 -58°; hydrogen bond O15-H···O2 1.86 Å", "delta_e_ev": 0.112}

### CO[C@]1(C(C)(C)C)CC[C@H](C(C)=O)NC1

{"conformer": "1", "shape": "C1-O2-C3-C4 73°; O2-C3-C4-C5 36°; C9-C10-C11-C12 -172°; O2 on C3 axial; C4 on C3 equatorial; C11 on C10 equatorial", "delta_e_ev": 0.000}
{"conformer": "2", "shape": "C1-O2-C3-C4 72°; O2-C3-C4-C5 36°; C9-C10-C11-C12 -103°; O2 on C3 axial; C4 on C3 equatorial; C11 on C10 equatorial", "delta_e_ev": 0.025}
{"conformer": "3", "shape": "C1-O2-C3-C4 -69°; O2-C3-C4-C5 -38°; C9-C10-C11-C12 179°; O2 on C3 axial; C4 on C3 equatorial; C11 on C10 equatorial", "delta_e_ev": 0.072}
{"conformer": "4", "shape": "C1-O2-C3-C4 -166°; O2-C3-C4-C5 -49°; C9-C10-C11-C12 71°; hydrogen bond N14-H···O13 2.11 Å", "delta_e_ev": 0.098}
{"conformer": "5", "shape": "C1-O2-C3-C4 167°; O2-C3-C4-C5 -71°; C9-C10-C11-C12 -175°", "delta_e_ev": 0.160}

### CO[C@]1(C(C)(C)C)CCC[C@H](/C(=N/O)S(C)(=O)=O)[C@H]1[N+](=O)[O-]

{"conformer": "1", "shape": "C1-O2-C3-C4 92°; O2-C3-C4-C5 -56°; C10-C11-C12-N13 -3°; C12-N13-O14-H42 180°; C11-C12-S15-C16 -121°; O2 on C3 axial; C4 on C3 equatorial; C12 on C11 axial; N20 on C19 axial", "delta_e_ev": 0.000}
{"conformer": "2", "shape": "C1-O2-C3-C4 178°; O2-C3-C4-C5 163°; C10-C11-C12-N13 -95°; C12-N13-O14-H42 174°; C11-C12-S15-C16 -122°; O2 on C3 equatorial; C4 on C3 axial; C12 on C11 equatorial; N20 on C19 equatorial", "delta_e_ev": 0.041}
{"conformer": "3", "shape": "C1-O2-C3-C4 175°; O2-C3-C4-C5 -68°; C10-C11-C12-N13 -90°; C12-N13-O14-H42 -10°; C11-C12-S15-C16 88°; hydrogen bond O14-H···O17 1.77 Å", "delta_e_ev": 0.043}
{"conformer": "4", "shape": "C1-O2-C3-C4 169°; O2-C3-C4-C5 -70°; C10-C11-C12-N13 114°; C12-N13-O14-H42 -180°; C11-C12-S15-C16 -121°", "delta_e_ev": 0.061}

### CO[C@]1(C(C)(C)C)CCC[C@H](/C(=N\O)S(C)(=O)=O)[C@@H]1[N+](=O)[O-]

{"conformer": "1", "shape": "C1-O2-C3-C4 114°; O2-C3-C4-C5 64°; C10-C11-C12-N13 158°; C12-N13-O14-H42 -180°; C11-C12-S15-C16 -162°; O2 on C3 equatorial; C4 on C3 axial; C12 on C11 equatorial; N20 on C19 axial", "delta_e_ev": 0.000}
{"conformer": "2", "shape": "C1-O2-C3-C4 80°; O2-C3-C4-C5 151°; C10-C11-C12-N13 -43°; C12-N13-O14-H42 -175°; C11-C12-S15-C16 169°; O2 on C3 equatorial; C4 on C3 axial; C12 on C11 equatorial; N20 on C19 axial", "delta_e_ev": 0.024}
{"conformer": "3", "shape": "C1-O2-C3-C4 125°; O2-C3-C4-C5 47°; C10-C11-C12-N13 -54°; C12-N13-O14-H42 -175°; C11-C12-S15-C16 -178°", "delta_e_ev": 0.046}
{"conformer": "4", "shape": "C1-O2-C3-C4 113°; O2-C3-C4-C5 63°; C10-C11-C12-N13 159°; C12-N13-O14-H42 -178°; C11-C12-S15-C16 -75°; O2 on C3 equatorial; C4 on C3 axial; C12 on C11 equatorial; N20 on C19 axial", "delta_e_ev": 0.079}